Molecules relaxed and distorted, calculated positions (Å). Atoms in the order of the SMILES, hydrogens last

C=C[C@@H]1CC[C@H](c2ccc(C#N)cc2)C1

11.411 eV higher:
atom x y z
C1 3.892 2.372 0.370
C2 3.044 1.642 0.039
C3 1.936 1.137 0.800
C4 2.140 -0.298 1.401
C5 0.494 -0.435 1.760
C6 -0.492 0.507 0.813
C7 -1.237 -0.296 -0.193
C8 -2.795 0.129 -0.127
C9 -3.624 -0.711 -1.060
C10 -3.047 -1.703 -1.853
C11 -4.112 -2.508 -2.463
N12 -4.878 -3.051 -3.136
C13 -1.717 -2.245 -1.591
C14 -0.835 -1.460 -0.769
C15 0.731 1.055 -0.019
H16 4.917 2.563 -0.430
H17 3.913 3.216 1.129
H18 3.324 0.959 -0.819
H19 1.849 2.010 1.539
H20 2.188 -0.967 0.407
H21 2.607 -0.283 2.259
H22 0.481 -1.513 1.756
H23 0.501 -0.203 2.869
H24 -0.930 1.073 1.406
H25 -3.085 0.765 0.540
H26 -4.562 -0.225 -0.984
H27 -1.570 -3.037 -2.055
H28 0.026 -1.721 -0.747
H29 0.358 2.319 -0.236
H30 0.911 0.560 -0.685

Relaxed:
atom x y z
C1 4.011 2.527 0.282
C2 3.175 1.525 0.016
C3 1.951 1.197 0.802
C4 1.935 -0.224 1.371
C5 0.474 -0.446 1.776
C6 -0.373 0.436 0.813
C7 -1.348 -0.335 -0.033
C8 -2.691 0.036 -0.102
C9 -3.589 -0.662 -0.899
C10 -3.147 -1.754 -1.644
C11 -4.064 -2.482 -2.470
N12 -4.802 -3.074 -3.138
C13 -1.804 -2.140 -1.586
C14 -0.921 -1.432 -0.788
C15 0.667 1.204 -0.034
H16 4.882 2.712 -0.328
H17 3.839 3.191 1.120
H18 3.375 0.878 -0.835
H19 1.849 1.912 1.625
H20 2.221 -0.920 0.577
H21 2.634 -0.360 2.195
H22 0.181 -1.494 1.729
H23 0.318 -0.115 2.801
H24 -0.942 1.156 1.402
H25 -3.037 0.883 0.475
H26 -4.627 -0.367 -0.948
H27 -1.467 -2.986 -2.166
H28 0.117 -1.736 -0.750
H29 0.331 2.206 -0.298
H30 0.854 0.664 -0.966

C/C(=C\[S@@](C)=O)C(N)=O

Relaxed:
atom x y z
C1 1.422 0.388 -0.963
C2 0.621 -0.271 0.122
C3 -0.666 -0.631 0.057
S4 -1.777 -0.540 -1.314
C5 -3.025 0.417 -0.437
O6 -1.250 0.334 -2.385
C7 1.282 -0.581 1.444
N8 2.583 -0.211 1.542
O9 0.696 -1.125 2.362
H10 0.823 0.540 -1.853
H11 1.789 1.361 -0.630
H12 2.286 -0.227 -1.221
H13 -1.101 -1.128 0.919
H14 -2.587 1.367 -0.141
H15 -3.375 -0.143 0.427
H16 -3.838 0.573 -1.141
H17 3.065 0.258 0.802
H18 3.055 -0.382 2.411

1.780 eV higher:
atom x y z
C1 1.305 0.364 -0.934
C2 0.632 -0.295 0.069
C3 -0.670 -0.652 0.116
S4 -1.752 -0.534 -1.342
C5 -3.058 0.393 -0.419
O6 -1.154 0.359 -2.421
C7 1.293 -0.584 1.376
N8 2.548 -0.248 1.522
O9 0.686 -1.135 2.416
H10 0.867 0.589 -1.769
H11 1.728 1.360 -0.610
H12 2.324 -0.242 -1.278
H13 -1.100 -1.127 0.896
H14 -2.593 1.304 -0.152
H15 -3.403 -0.088 0.432
H16 -3.821 0.594 -1.098
H17 3.055 0.293 0.765
H18 3.089 -0.325 2.419

CC[C@@H](O)[C@@H](O)Cc1ccc(C)cc1

Relaxed:
atom x y z
C1 -1.887 -3.094 3.317
C2 -1.293 -1.908 2.569
C3 -1.631 -1.950 1.085
O4 -3.036 -1.959 0.879
C5 -1.030 -0.808 0.277
O6 -1.638 0.384 0.769
C7 0.492 -0.717 0.339
C8 1.002 0.369 -0.567
C9 1.249 1.653 -0.082
C10 1.649 2.675 -0.937
C11 1.816 2.446 -2.302
C12 2.279 3.544 -3.218
C13 1.570 1.161 -2.785
C14 1.167 0.141 -1.933
H15 -2.966 -3.126 3.192
H16 -1.479 -4.032 2.939
H17 -1.664 -3.037 4.380
H18 -0.209 -1.906 2.691
H19 -1.663 -0.969 2.984
H20 -1.264 -2.888 0.661
H21 -3.326 -1.049 0.995
H22 -1.330 -0.961 -0.766
H23 -1.360 1.113 0.209
H24 0.796 -0.515 1.366
H25 0.913 -1.682 0.044
H26 1.130 1.853 0.975
H27 1.831 3.665 -0.538
H28 1.938 3.372 -4.238
H29 3.367 3.601 -3.238
H30 1.903 4.512 -2.891
H31 1.691 0.959 -3.842
H32 0.979 -0.848 -2.334

6.831 eV higher:
atom x y z
C1 -1.999 -3.096 3.363
C2 -1.231 -1.838 2.524
C3 -1.729 -1.807 0.966
O4 -2.990 -1.962 0.855
C5 -1.106 -0.714 0.253
O6 -1.643 0.426 0.754
C7 0.431 -0.642 0.333
C8 0.977 0.389 -0.498
C9 1.185 1.533 0.007
C10 1.553 2.758 -0.818
C11 1.781 2.419 -2.203
C12 2.337 3.533 -3.415
C13 1.704 1.110 -2.834
C14 1.092 0.075 -1.904
H15 -2.977 -3.087 3.198
H16 -1.384 -4.118 2.982
H17 -1.734 -3.057 4.504
H18 -0.128 -1.872 2.714
H19 -1.615 -0.942 3.052
H20 -1.243 -2.768 0.684
H21 -3.361 -0.946 0.998
H22 -1.417 -0.969 -0.839
H23 -1.324 1.138 0.198
H24 0.826 -0.617 1.394
H25 0.851 -1.798 0.115
H26 1.157 1.926 1.038
H27 1.920 3.678 -0.505
H28 1.874 3.415 -4.186
H29 3.408 3.691 -3.186
H30 2.001 4.508 -2.929
H31 1.721 0.941 -3.804
H32 1.037 -0.902 -2.363

C=C(C)/C=C\c1cccc(N)c1

Relaxed:
atom x y z
C1 1.981 -2.632 2.032
C2 1.217 -1.724 1.404
C3 1.001 -1.802 -0.079
C4 0.606 -0.665 2.213
C5 -0.199 0.344 1.844
C6 -0.701 0.674 0.487
C7 -1.916 0.158 0.035
C8 -2.382 0.504 -1.228
C9 -1.657 1.363 -2.043
C10 -0.445 1.893 -1.597
N11 0.263 2.804 -2.383
C12 0.019 1.547 -0.327
H13 2.143 -2.585 3.101
H14 2.457 -3.437 1.490
H15 -0.056 -1.894 -0.322
H16 1.359 -0.902 -0.578
H17 1.530 -2.661 -0.486
H18 0.848 -0.724 3.268
H19 -0.535 1.010 2.633
H20 -2.480 -0.514 0.665
H21 -3.320 0.101 -1.584
H22 -2.031 1.631 -3.022
H23 1.249 2.840 -2.187
H24 0.092 2.716 -3.371
H25 0.955 1.958 0.031

5.048 eV higher:
atom x y z
C1 1.894 -2.687 1.961
C2 1.144 -1.817 1.286
C3 0.983 -1.868 -0.068
C4 0.494 -0.701 2.186
C5 -0.169 0.346 1.847
C6 -0.605 0.678 0.442
C7 -1.889 0.061 0.036
C8 -2.486 0.525 -1.375
C9 -1.673 1.320 -2.047
C10 -0.396 1.848 -1.471
N11 0.249 2.840 -2.452
C12 0.014 1.625 -0.351
H13 2.105 -2.609 3.067
H14 2.486 -3.500 1.489
H15 -0.106 -2.030 -0.321
H16 1.270 -0.854 -0.505
H17 1.469 -2.725 -0.441
H18 0.857 -0.772 3.312
H19 -0.576 1.008 2.648
H20 -2.450 -0.482 0.652
H21 -3.313 0.095 -1.601
H22 -2.158 1.632 -3.005
H23 1.260 2.718 -2.104
H24 0.111 2.612 -3.277
H25 0.811 2.086 -0.039

C=C(C)C(=O)CC(=O)c1ccco1

6.967 eV higher:
atom x y z
C1 -1.780 2.193 -0.486
C2 -0.754 1.874 0.309
C3 -0.105 3.141 0.952
C4 -0.617 0.734 0.927
O5 0.182 0.533 1.997
C6 -1.571 -0.689 0.748
C7 -0.958 -1.106 -0.806
O8 -1.824 -1.115 -1.674
C9 0.286 -1.729 -0.733
C10 1.139 -1.810 0.272
C11 2.314 -2.297 -0.297
C12 1.997 -2.599 -1.619
O13 0.825 -2.293 -1.892
H14 -2.054 1.250 -1.101
H15 -1.780 2.869 -1.260
H16 -0.305 3.178 2.152
H17 1.027 2.758 0.700
H18 -0.278 3.894 0.466
H19 -1.228 -1.336 1.554
H20 -2.555 -0.252 0.563
H21 1.281 -1.505 1.316
H22 3.236 -2.991 -0.046
H23 2.623 -3.085 -2.584

Relaxed:
atom x y z
C1 -1.620 2.092 -0.626
C2 -0.800 1.964 0.425
C3 0.022 3.091 0.969
C4 -0.643 0.661 1.120
O5 0.123 0.555 2.059
C6 -1.442 -0.548 0.650
C7 -0.970 -1.100 -0.688
O8 -1.663 -1.042 -1.683
C9 0.359 -1.706 -0.699
C10 1.304 -1.867 0.276
C11 2.407 -2.517 -0.346
C12 2.044 -2.699 -1.644
O13 0.808 -2.214 -1.879
H14 -2.197 1.267 -1.018
H15 -1.714 3.042 -1.132
H16 -0.230 3.281 2.012
H17 1.081 2.837 0.947
H18 -0.141 3.997 0.391
H19 -1.332 -1.310 1.420
H20 -2.493 -0.296 0.534
H21 1.219 -1.539 1.298
H22 3.339 -2.807 0.104
H23 2.540 -3.143 -2.489

COC(=O)C[C@@H](O)[C@H](O)c1cccs1

Relaxed:
atom x y z
C1 0.950 2.949 -2.409
O2 1.207 1.640 -1.879
C3 1.159 1.558 -0.551
O4 0.907 2.504 0.164
C5 1.482 0.173 -0.057
C6 0.921 -0.111 1.330
O7 1.426 0.793 2.300
C8 -0.613 -0.110 1.398
O9 -0.997 -0.372 2.732
C10 -1.210 -1.158 0.516
C11 -1.250 -2.509 0.727
C12 -1.840 -3.216 -0.356
C13 -2.234 -2.389 -1.369
S14 -1.904 -0.751 -1.001
H15 1.021 2.842 -3.485
H16 -0.042 3.282 -2.118
H17 1.689 3.655 -2.040
H18 2.571 0.101 -0.015
H19 1.133 -0.558 -0.783
H20 1.251 -1.103 1.641
H21 1.295 1.678 1.933
H22 -0.972 0.879 1.085
H23 -0.380 0.130 3.279
H24 -0.889 -2.966 1.636
H25 -1.973 -4.287 -0.379
H26 -2.709 -2.652 -2.298

0.248 eV higher:
atom x y z
C1 0.950 2.949 -2.409
O2 1.207 1.640 -1.879
C3 1.159 1.558 -0.551
O4 0.907 2.504 0.164
C5 1.482 0.173 -0.057
C6 0.921 -0.111 1.330
O7 1.426 0.793 2.300
C8 -0.642 -0.031 1.373
O9 -0.997 -0.372 2.732
C10 -1.210 -1.158 0.516
C11 -1.250 -2.509 0.727
C12 -1.840 -3.216 -0.356
C13 -2.234 -2.389 -1.369
S14 -1.904 -0.751 -1.001
H15 1.021 2.842 -3.485
H16 -0.042 3.282 -2.118
H17 1.689 3.655 -2.040
H18 2.571 0.101 -0.015
H19 1.133 -0.558 -0.783
H20 1.251 -1.103 1.641
H21 1.295 1.678 1.933
H22 -0.972 0.879 1.085
H23 -0.380 0.130 3.279
H24 -0.889 -2.966 1.636
H25 -1.973 -4.287 -0.379
H26 -2.709 -2.652 -2.298